## Computed conformers (gas phase, atoms numbered as in the SMILES, hydrogens last, ±0.4 kJ/mol)

### C=C[C@H]([C@H](/N=C\c1nn[nH]n1)Oc1ccoc1)S(N)(=O)=O

conformer: shape | ΔE (kJ/mol)
1: C1-C2-C3-C4 10°; C2-C3-C4-N5 53°; C3-C4-N5-C6 86°; N5-C6-C7-N8 168°; C3-C4-O12-C13 -157° | 0.0
2: C1-C2-C3-C4 -136°; C2-C3-C4-N5 156°; C3-C4-N5-C6 113°; N5-C6-C7-N8 -7°; C3-C4-O12-C13 -166°; hydrogen bond N19-H···N8 2.26 Å | 4.0
3: C1-C2-C3-C4 13°; C2-C3-C4-N5 -76°; C3-C4-N5-C6 173°; N5-C6-C7-N8 -15°; C3-C4-O12-C13 -61°; hydrogen bond N19-H···N5 2.21 Å | 16.4
4: C1-C2-C3-C4 -127°; C2-C3-C4-N5 76°; C3-C4-N5-C6 175°; N5-C6-C7-N8 -15°; C3-C4-O12-C13 -85° | 21.1
5: C1-C2-C3-C4 -120°; C2-C3-C4-N5 -54°; C3-C4-N5-C6 -113°; N5-C6-C7-N8 -150°; C3-C4-O12-C13 -162°; hydrogen bond N19-H···N11 2.17 Å | 22.4

### C=C[C@H]([C@@H](/N=C/c1nn[nH]n1)Oc1ccoc1)S(N)(=O)=O

1: C1-C2-C3-C4 -125°; C2-C3-C4-N5 -63°; C3-C4-N5-C6 124°; N5-C6-C7-N8 -177°; C3-C4-O12-C13 80° | 0.0
2: C1-C2-C3-C4 -127°; C2-C3-C4-N5 -68°; C3-C4-N5-C6 117°; N5-C6-C7-N8 8°; C3-C4-O12-C13 156° | 1.3
3: C1-C2-C3-C4 -132°; C2-C3-C4-N5 157°; C3-C4-N5-C6 114°; N5-C6-C7-N8 -178°; C3-C4-O12-C13 156° | 10.8
4: C1-C2-C3-C4 23°; C2-C3-C4-N5 -71°; C3-C4-N5-C6 -133°; N5-C6-C7-N8 -14°; C3-C4-O12-C13 167° | 12.3
5: C1-C2-C3-C4 -141°; C2-C3-C4-N5 -57°; C3-C4-N5-C6 -129°; N5-C6-C7-N8 -179°; C3-C4-O12-C13 169° | 17.3

### C=C[C@H]([C@@H](/N=C\c1nn[nH]n1)Oc1ccoc1)S(N)(=O)=O

1: C1-C2-C3-C4 -146°; C2-C3-C4-N5 -62°; C3-C4-N5-C6 -177°; N5-C6-C7-N8 -173°; C3-C4-O12-C13 78° | 0.0
2: C1-C2-C3-C4 -121°; C2-C3-C4-N5 -38°; C3-C4-N5-C6 -114°; N5-C6-C7-N8 6°; C3-C4-O12-C13 173°; hydrogen bond N19-H···N8 2.19 Å | 2.2
3: C1-C2-C3-C4 -123°; C2-C3-C4-N5 -33°; C3-C4-N5-C6 -107°; N5-C6-C7-N8 171°; C3-C4-O12-C13 81° | 7.3
4: C1-C2-C3-C4 -127°; C2-C3-C4-N5 -40°; C3-C4-N5-C6 -106°; N5-C6-C7-N8 164°; C3-C4-O12-C13 167° | 7.9
5: C1-C2-C3-C4 -116°; C2-C3-C4-N5 63°; C3-C4-N5-C6 -105°; N5-C6-C7-N8 9°; C3-C4-O12-C13 -63° | 9.8

### C=C[C@](C)(C(=O)OC)C(=O)n1nc(F)nc1C(=O)C[Si](C)(C)C

1: C1-C2-C3-C4 8°; C2-C3-C5-O6 -75°; C3-C5-O7-C8 -178°; C2-C3-C9-O10 -15°; C3-C9-N11-N12 0° | 0.0
2: C1-C2-C3-C4 121°; C2-C3-C5-O6 -80°; C3-C5-O7-C8 180°; C2-C3-C9-O10 -14°; C3-C9-N11-N12 6° | 0.9
3: C1-C2-C3-C4 -69°; C2-C3-C5-O6 29°; C3-C5-O7-C8 -180°; C2-C3-C9-O10 -110°; C3-C9-N11-N12 6° | 2.2
4: C1-C2-C3-C4 -16°; C2-C3-C5-O6 -159°; C3-C5-O7-C8 179°; C2-C3-C9-O10 -100°; C3-C9-N11-N12 -16° | 3.2
5: C1-C2-C3-C4 134°; C2-C3-C5-O6 27°; C3-C5-O7-C8 -179°; C2-C3-C9-O10 -91°; C3-C9-N11-N12 -14° | 8.6

### C=C[C@](C)(C1CCCC1)[C@]12CC[C@H](OCC)C[C@@H]1NCSC2

1: C1-C2-C3-C4 -5°; C2-C3-C5-C6 64°; C2-C3-C10-C11 30°; C12-C13-O14-C15 68°; C13-O14-C15-C16 169°; C3 on C10 axial; C22 on C10 equatorial; O14 on C13 equatorial; N19 on C18 equatorial; C3 on C10 axial; C11 on C10 equatorial; C17 on C18 equatorial | 0.0
2: C1-C2-C3-C4 -4°; C2-C3-C5-C6 64°; C2-C3-C10-C11 30°; C12-C13-O14-C15 60°; C13-O14-C15-C16 61°; C3 on C10 axial; C22 on C10 equatorial; O14 on C13 equatorial; N19 on C18 equatorial; C3 on C10 axial; C11 on C10 equatorial; C17 on C18 equatorial | 5.9
3: C1-C2-C3-C4 -4°; C2-C3-C5-C6 -60°; C2-C3-C10-C11 31°; C12-C13-O14-C15 175°; C13-O14-C15-C16 -64°; C3 on C10 axial; C22 on C10 equatorial; O14 on C13 equatorial; N19 on C18 equatorial; C3 on C10 axial; C11 on C10 equatorial; C17 on C18 equatorial | 5.9
4: C1-C2-C3-C4 -11°; C2-C3-C5-C6 174°; C2-C3-C10-C11 83°; C12-C13-O14-C15 76°; C13-O14-C15-C16 176°; C3 on C10 axial; C22 on C10 equatorial; O14 on C13 equatorial; N19 on C18 equatorial; C3 on C10 axial; C11 on C10 equatorial; C17 on C18 equatorial | 9.3
5: C1-C2-C3-C4 -11°; C2-C3-C5-C6 176°; C2-C3-C10-C11 82°; C12-C13-O14-C15 75°; C13-O14-C15-C16 175°; C3 on C10 axial; C22 on C10 equatorial; O14 on C13 equatorial; N19 on C18 equatorial; C3 on C10 axial; C11 on C10 equatorial; C17 on C18 equatorial | 9.8

### C=C[C@](C)(C1CCCC1)[C@]12CC[C@@H](OCC)C[C@H]1NCSC2

1: C1-C2-C3-C4 -5°; C2-C3-C5-C6 -48°; C2-C3-C10-C11 75°; C12-C13-O14-C15 -169°; C13-O14-C15-C16 176°; hydrogen bond N19-H···O14 2.29 Å | 0.0
2: C1-C2-C3-C4 -2°; C2-C3-C5-C6 172°; C2-C3-C10-C11 -47°; C12-C13-O14-C15 -69°; C13-O14-C15-C16 -176° | 1.7
3: C1-C2-C3-C4 -10°; C2-C3-C5-C6 51°; C2-C3-C10-C11 83°; C12-C13-O14-C15 -62°; C13-O14-C15-C16 -61° | 9.1
4: C1-C2-C3-C4 -16°; C2-C3-C5-C6 -63°; C2-C3-C10-C11 47°; C12-C13-O14-C15 -167°; C13-O14-C15-C16 170° | 10.1
5: C1-C2-C3-C4 -9°; C2-C3-C5-C6 178°; C2-C3-C10-C11 72°; C12-C13-O14-C15 -74°; C13-O14-C15-C16 101° | 11.8